Distorted molecules, calculated positions (Å) and forces (eV/Å, ±0.009). Atoms in the order of the SMILES, hydrogens last

C[S@@](=O)[C@@H]1CC[C@H](c2ccc(Cl)cc2)C1=O

Energy above the relaxed shape: 9.45 eV

atom x y z Fx Fy Fz
C1 -0.20 -1.48 3.39 -3.08 -7.46 1.86
S2 0.22 0.01 2.96 -1.26 0.74 -7.17
O3 1.30 0.46 3.67 4.91 3.20 5.14
C4 1.39 -0.84 1.44 -1.04 -2.11 2.10
C5 2.35 0.17 1.03 2.88 5.57 -0.63
C6 1.66 1.00 -0.10 -2.14 -3.66 0.42
C7 0.85 -0.09 -0.89 -7.34 3.39 7.93
C8 -0.45 0.24 -1.47 -3.44 3.07 -0.20
C9 -0.67 0.15 -2.81 11.06 -4.96 2.33
C10 -1.58 0.69 -3.48 -1.05 -0.92 -8.93
C11 -2.48 1.31 -2.89 -10.14 3.63 3.94
Cl12 -4.03 1.72 -3.75 1.08 0.10 0.13
C13 -2.72 1.28 -1.47 3.77 -0.60 -4.13
C14 -1.73 0.93 -0.72 6.91 -4.35 -6.28
C15 0.35 -1.08 0.32 4.95 -3.57 -0.53
O16 -0.16 -2.21 0.22 -0.52 2.74 -0.15
H17 -0.58 -2.26 2.62 0.08 2.06 0.36
H18 -0.98 -1.42 4.16 -0.15 0.03 -0.11
H19 0.50 -2.20 3.84 0.93 0.95 0.20
H20 1.91 -1.85 2.02 -1.90 2.88 -1.76
H21 3.32 -0.02 0.49 -0.76 -1.20 1.14
H22 2.76 1.09 1.86 -1.40 -3.13 -1.71
H23 0.89 1.57 0.27 -1.59 1.95 1.42
H24 2.15 1.57 -0.81 2.03 1.25 -1.14
H25 1.45 -0.51 -1.45 5.21 -4.78 -5.53
H26 0.27 -0.30 -3.45 -2.37 0.78 1.64
H27 -1.63 0.45 -4.55 -0.13 0.72 0.34
H28 -3.39 1.66 -0.91 -5.86 3.01 2.37
H29 -1.39 0.94 0.17 0.37 0.67 6.94

CCCC(=O)C(=O)Cc1ccc(C#N)cc1

Energy above the relaxed shape: 1.40 eV

atom x y z Fx Fy Fz
C1 -1.72 -1.48 0.11 -0.01 0.02 0.02
C2 -2.51 -0.35 -0.56 -0.02 -0.03 0.02
C3 -2.13 -0.15 -2.03 0.01 0.03 -0.02
C4 -0.69 0.23 -2.17 -0.01 0.01 0.01
O5 0.17 -0.46 -2.68 0.00 0.00 0.00
C6 -0.28 1.61 -1.62 -0.08 0.03 0.04
O7 -1.10 2.49 -1.50 0.04 -0.03 -0.03
C8 1.17 1.76 -1.22 -0.16 0.18 0.32
C9 1.41 0.93 0.02 2.33 -2.53 -3.43
C10 0.97 1.15 1.22 -5.91 10.20 0.29
C11 1.01 0.56 2.37 1.25 -3.63 3.25
C12 1.72 -0.64 2.30 0.24 -0.73 0.66
C13 1.87 -1.46 3.47 0.08 -0.12 -0.05
N14 1.99 -2.11 4.42 -0.01 -0.01 0.06
C15 2.26 -1.06 1.08 0.01 -0.02 0.03
C16 2.10 -0.28 -0.05 0.45 -0.45 -0.77
H17 -0.65 -1.25 0.14 0.01 -0.01 -0.01
H18 -2.06 -1.64 1.13 0.01 0.00 -0.01
H19 -1.84 -2.41 -0.44 0.00 -0.01 0.00
H20 -2.36 0.58 -0.01 0.00 0.02 0.01
H21 -3.57 -0.58 -0.51 0.01 0.00 0.00
H22 -2.29 -1.06 -2.60 -0.01 -0.02 -0.01
H23 -2.74 0.66 -2.45 0.01 -0.01 0.01
H24 1.80 1.41 -2.03 0.02 -0.05 0.08
H25 1.36 2.82 -1.03 -0.01 -0.01 0.03
H26 0.31 2.27 1.29 1.75 -2.97 -0.20
H27 0.59 0.88 3.32 -0.08 0.26 -0.29
H28 2.80 -2.00 1.03 0.00 0.00 0.01
H29 2.50 -0.61 -1.00 0.07 -0.12 0.00